Computed conformers of CP(C)c1cncnc1CC[C@@H]1CC[C@@H]([N+](=O)[O-])c2ncnnc21 (isolated molecules, atoms numbered as in the SMILES, hydrogens last, from a machine-learned potential, ±0.1 kcal/mol)

conformer: shape | relative energy (kcal/mol)
1: C1-P2-C4-C5 53°; N8-C9-C10-C11 -97°; C9-C10-C11-C12 59°; C10-C11-C12-C13 54°; C14-C15-N16-O17 63° | 0.00
2: C1-P2-C4-C5 -104°; N8-C9-C10-C11 -20°; C9-C10-C11-C12 -79°; C10-C11-C12-C13 175°; C14-C15-N16-O17 98° | 1.54
3: C1-P2-C4-C5 37°; N8-C9-C10-C11 105°; C9-C10-C11-C12 -51°; C10-C11-C12-C13 -65°; C14-C15-N16-O17 -75° | 1.83
4: C1-P2-C4-C5 96°; N8-C9-C10-C11 92°; C9-C10-C11-C12 -178°; C10-C11-C12-C13 -60°; C14-C15-N16-O17 100° | 3.13
5: C1-P2-C4-C5 -29°; N8-C9-C10-C11 -92°; C9-C10-C11-C12 -171°; C10-C11-C12-C13 -64°; C14-C15-N16-O17 101° | 3.43